## Reaction energies, computed (gas phase, 298.15 K, machine-learned potential, ±3 kJ/mol)

| reaction | type | ΔH (kJ/mol) | Gibbs energy of reaction (kJ/mol) |
| --- | --- | --- | --- |
| O=C1CC1c1cccs1 + NO (hydroxylamine) -> ON=C1CC1c1cccs1 + O (water) | oxime formation | -52 | -45 |
| O=C1CC1c1cccs1 + ClCl (chlorine) -> O=C1C(Cl)C1c1cccs1 + Cl (hydrogen chloride) | chlorination of a saturated carbon | -103 | -102 |
| O=C1CC1c1cccs1 + O[N+](=O)[O-] (nitric acid) -> O=C1CC1c1sccc1[N+](=O)[O-] + O (water) | nitration of the aromatic ring with nitric acid | -117 | -111 |
| O=C1CC1c1cccs1 + CO (methanol) -> COC1(O)CC1c1cccs1 | addition of methanol to the carbonyl group | -94 | -38 |
| CC#CC(F)COC + [H][H] (hydrogen) -> CC=CC(F)COC | hydrogenation of the C#C bond to C=C | -172 | -131 |
| CC#CC(F)COC + ClCl (chlorine) -> CC#CC(F)C(Cl)OC + Cl (hydrogen chloride) | chlorination of a saturated carbon | -135 | -131 |
| CC#CC(F)COC + C (methane) -> CC#CC(C)F + COC (dimethyl ether) | exchange of groups with methane | 15 | 10 |
| CC#CC(F)COC + ClCl (chlorine) -> CC#CC(F)COCCl + Cl (hydrogen chloride) | chlorination of a saturated carbon | -132 | -129 |
| O=[N+]([O-])N1CCOCC1 + ClCl (chlorine) -> O=[N+]([O-])N1CCOCC1Cl + Cl (hydrogen chloride) | chlorination of a saturated carbon | -125 | -122 |
| O=[N+]([O-])N1CCOCC1 + ClCl (chlorine) -> O=[N+]([O-])N1CCOC(Cl)C1 + Cl (hydrogen chloride) | chlorination of a saturated carbon | -130 | -128 |
| Cc1cnc(N)[nH]1 + ClCl (chlorine) -> Nc1ncc(CCl)[nH]1 + Cl (hydrogen chloride) | chlorination of a saturated carbon | -116 | -114 |
| Cc1cnc(N)[nH]1 + O[N+](=O)[O-] (nitric acid) -> Cc1[nH]c(N)nc1[N+](=O)[O-] + O (water) | nitration of the aromatic ring with nitric acid | -126 | -122 |